Calculated tautomers (gas phase, 298.15 K, machine-learned potential, ±0.5 kcal/mol):

tautomer A: tautomer B, ΔH (A to B) (kcal/mol), ΔG (A to B) (kcal/mol)
NCOC(=O)C(O)C1CC1: NCOC(O)C(O)=C1CC1, 35.5, 35.1
NCOC(=O)C(O)C1CC1: NCOC(O)=C(O)C1CC1, 25.8, 25.8
NCOC(=O)C(O)C1CC1: NCOC(O)C(=O)C1CC1, 10.7, 10.7
NC(=O)c1cccc(S(=O)(=O)c2ncccc2N)c1: N=C(O)c1cccc(S(=O)(=O)c2ncccc2N)c1, 11.9, 12.3